Bond dissociation enthalpies (computed, gas phase, 298.15 K, ±0.5 kcal/mol):

N#Cc1cscc1CN:

| bond | radicals formed | bond dissociation enthalpy (kcal/mol) |
| --- | --- | --- |
| C-C | [C]#N + NCc1[c]csc1 | 137.1 |
| C-C | N#Cc1[c]csc1 + [CH2]N | 101.1 |
| C-N | [CH2]c1cscc1C#N + amino radical ([NH2]) | 74.3 |
| C-H | N#Cc1[c]scc1CN + hydrogen atom ([H]) | 119.1 |
| C-H | N#Cc1cs[c]c1CN + hydrogen atom ([H]) | 118.4 |
| C-H | N#Cc1cscc1[CH]N + hydrogen atom ([H]) | 80.7 |
| N-H | N#Cc1cscc1C[NH] + hydrogen atom ([H]) | 101.6 |

N#Cc1cscc1Cc1ccccc1:

| bond | radicals formed | bond dissociation enthalpy (kcal/mol) |
| --- | --- | --- |
| C-C | [C]#N + [c]1cscc1Cc1ccccc1 | 136.8 |
| C-C | N#Cc1[c]csc1 + benzyl radical ([CH2]c1ccccc1) | 96.4 |
| C-C | [CH2]c1cscc1C#N + phenyl radical ([c]1ccccc1) | 91.6 |
| C-H | N#Cc1[c]scc1Cc1ccccc1 + hydrogen atom ([H]) | 119.1 |
| C-H | N#Cc1cs[c]c1Cc1ccccc1 + hydrogen atom ([H]) | 118.4 |
| C-H | N#Cc1cscc1[CH]c1ccccc1 + hydrogen atom ([H]) | 82.8 |
| C-H | N#Cc1cscc1Cc1[c]cccc1 + hydrogen atom ([H]) | 112.4 |
| C-H | N#Cc1cscc1Cc1c[c]ccc1 + hydrogen atom ([H]) | 112.6 |
| C-H | N#Cc1cscc1Cc1cc[c]cc1 + hydrogen atom ([H]) | 113.0 |

N#Cc1cscc1F:

| bond | radicals formed | bond dissociation enthalpy (kcal/mol) |
| --- | --- | --- |
| C-C | [C]#N + Fc1[c]csc1 | 135.6 |
| C-F | N#Cc1[c]csc1 + fluorine atom ([F]) | 125.0 |
| C-H | N#Cc1[c]scc1F + hydrogen atom ([H]) | 119.6 |
| C-H | N#Cc1cs[c]c1F + hydrogen atom ([H]) | 120.9 |

N#Cc1cscc1N:

| bond | radicals formed | bond dissociation enthalpy (kcal/mol) |
| --- | --- | --- |
| C-C | [C]#N + Nc1[c]csc1 | 138.0 |
| C-N | N#Cc1[c]csc1 + amino radical ([NH2]) | 107.7 |
| C-H | N#Cc1[c]scc1N + hydrogen atom ([H]) | 119.3 |
| C-H | N#Cc1cs[c]c1N + hydrogen atom ([H]) | 118.3 |
| N-H | N#Cc1cscc1[NH] + hydrogen atom ([H]) | 90.5 |